Conformers of N#CC[C@@H]1C=C(c2ccncc2)C1, computed (isolated molecules, atoms numbered as in the SMILES, hydrogens last, from a machine-learned potential, ±0.1 kcal/mol):

conformer: shape, relative energy (kcal/mol)
1: C2-C3-C4-C5 170°; C5-C6-C7-C8 -1°, 0.00
2: C2-C3-C4-C5 51°; C5-C6-C7-C8 179°, 0.26